Heats of reaction, computed (gas phase, 298.15 K, ±3 kJ/mol):

reaction: type; heat of reaction (kJ/mol); ΔG (kJ/mol); log10 K
- CCc1nc([N+](=O)[O-])ncc1[N+](=O)[O-] + O ⇌ CCc1ccnc([N+](=O)[O-])n1 + O[N+](=O)[O-]: reverse of the nitration of the aromatic ring with nitric acid; 89.3; 82.0; -14.4
- CCc1cc([N+](=O)[O-])nc([N+](=O)[O-])n1 + O ⇌ CCc1ccnc([N+](=O)[O-])n1 + O[N+](=O)[O-]: reverse of the nitration of the aromatic ring with nitric acid; 99.8; 94.1; -16.5
- CCc1ccnc(N)n1 + 2 O ⇌ CCc1ccnc([N+](=O)[O-])n1 + 3 [H][H]: reverse of the reduction of the nitro group with hydrogen; 523.7; 509.0; -89.2
- CCc1nc([N+](=O)[O-])ncc1Cl + Cl ⇌ CCc1ccnc([N+](=O)[O-])n1 + ClCl: reverse of the chlorination of the aromatic ring; 110.8; 107.8; -18.9
- O=[N+]([O-])c1nccc(CCCl)n1 + Cl ⇌ CCc1ccnc([N+](=O)[O-])n1 + ClCl: reverse of the chlorination of a saturated carbon; 118.2; 114.5; -20.1
- CCc1cc(Cl)nc([N+](=O)[O-])n1 + Cl ⇌ CCc1ccnc([N+](=O)[O-])n1 + ClCl: reverse of the chlorination of the aromatic ring; 121.0; 118.0; -20.7
- CC(Cl)c1ccnc([N+](=O)[O-])n1 + Cl ⇌ CCc1ccnc([N+](=O)[O-])n1 + ClCl: reverse of the chlorination of a saturated carbon; 119.2; 114.9; -20.1
- CCc1ncc(Cl)c(C#N)n1 + Cl ⇌ CCc1nccc(C#N)n1 + ClCl: reverse of the chlorination of the aromatic ring; 108.1; 106.2; -18.6
- CCc1nc(C#N)cc([N+](=O)[O-])n1 + O ⇌ CCc1nccc(C#N)n1 + O[N+](=O)[O-]: reverse of the nitration of the aromatic ring with nitric acid; 104.0; 98.4; -17.2
- CCc1nccc(C(N)=O)n1 ⇌ CCc1nccc(C#N)n1 + O: reverse of the addition of water to the C≡N bond; 106.0; 58.2; -10.2
- N#Cc1ccnc(CCCl)n1 + Cl ⇌ CCc1nccc(C#N)n1 + ClCl: reverse of the chlorination of a saturated carbon; 117.9; 114.5; -20.1
- CCc1nc(Cl)cc(C#N)n1 + Cl ⇌ CCc1nccc(C#N)n1 + ClCl: reverse of the chlorination of the aromatic ring; 125.6; 123.4; -21.6
- CC(Cl)c1nccc(C#N)n1 + Cl ⇌ CCc1nccc(C#N)n1 + ClCl: reverse of the chlorination of a saturated carbon; 116.5; 112.9; -19.8
- CCc1ncc([N+](=O)[O-])c(C#N)n1 + O ⇌ CCc1nccc(C#N)n1 + O[N+](=O)[O-]: reverse of the nitration of the aromatic ring with nitric acid; 85.4; 79.8; -14.0
- CCc1ncc([N+](=O)[O-])c(C(C)(C)C)n1 + O ⇌ CCc1nccc(C(C)(C)C)n1 + O[N+](=O)[O-]: reverse of the nitration of the aromatic ring with nitric acid; 88.9; 83.3; -14.6
- CC + CCc1nccc(C(C)C)n1 ⇌ CCc1nccc(C(C)(C)C)n1 + C: reverse of the exchange of groups with methane; -18.5; -11.6; 2.0
- CC(C)(C)c1ccnc(CCCl)n1 + Cl ⇌ CCc1nccc(C(C)(C)C)n1 + ClCl: reverse of the chlorination of a saturated carbon; 118.6; 116.3; -20.4
- CCc1nc([N+](=O)[O-])cc(C(C)(C)C)n1 + O ⇌ CCc1nccc(C(C)(C)C)n1 + O[N+](=O)[O-]: reverse of the nitration of the aromatic ring with nitric acid; 117.3; 111.4; -19.5
- CC(Cl)c1nccc(C(C)(C)C)n1 + Cl ⇌ CCc1nccc(C(C)(C)C)n1 + ClCl: reverse of the chlorination of a saturated carbon; 118.6; 115.2; -20.2
- CCc1ncc(Cl)c(C(C)(C)C)n1 + Cl ⇌ CCc1nccc(C(C)(C)C)n1 + ClCl: reverse of the chlorination of the aromatic ring; 102.7; 100.3; -17.6
- CCc1nc(Cl)cc(C(C)(C)C)n1 + Cl ⇌ CCc1nccc(C(C)(C)C)n1 + ClCl: reverse of the chlorination of the aromatic ring; 131.9; 129.4; -22.7